Tautomeric equilibria, computed (gas phase, 298.15 K, ±0.02 eV):

{"tautomer_a": "CN(C)C1CC=CC(=O)C1", "tautomer_b": "CN(C)C1C=CC=C(O)C1", "delta_h_a_to_b_ev": 0.444, "delta_g_a_to_b_ev": 0.455}
{"tautomer_a": "CN(C)C1CC=CC(=O)C1", "tautomer_b": "CN(C)C1C=C(O)C=CC1", "delta_h_a_to_b_ev": 0.531, "delta_g_a_to_b_ev": 0.531}
{"tautomer_a": "CN(C)C1CC=CC(=O)C1", "tautomer_b": "CN(C)C1C=CCC(O)=C1", "delta_h_a_to_b_ev": 0.439, "delta_g_a_to_b_ev": 0.431}
{"tautomer_a": "CN(C)C1CC=CC(=O)C1", "tautomer_b": "CN(C)C1C=CCC(=O)C1", "delta_h_a_to_b_ev": 0.112, "delta_g_a_to_b_ev": 0.102}
{"tautomer_a": "COC(=O)C1CC=CC(=O)C1", "tautomer_b": "COC(=O)C1=CCCC(=O)C1", "delta_h_a_to_b_ev": 0.013, "delta_g_a_to_b_ev": 0.006}
{"tautomer_a": "COC(=O)C1CC=CC(=O)C1", "tautomer_b": "COC(=O)C1C=CCC(=O)C1", "delta_h_a_to_b_ev": 0.151, "delta_g_a_to_b_ev": 0.138}
{"tautomer_a": "COC(=O)C1CC=CC(=O)C1", "tautomer_b": "COC(O)=C1C=CCC(O)=C1", "delta_h_a_to_b_ev": 1.278, "delta_g_a_to_b_ev": 1.264}
{"tautomer_a": "COC(=O)C1CC=CC(=O)C1", "tautomer_b": "COC(=O)C1=CCCC(O)=C1", "delta_h_a_to_b_ev": 0.310, "delta_g_a_to_b_ev": 0.317}
{"tautomer_a": "COC1CC=CC(=O)C1", "tautomer_b": "COC1C=CCC(=O)C1", "delta_h_a_to_b_ev": 0.177, "delta_g_a_to_b_ev": 0.167}
{"tautomer_a": "COC1CC=CC(=O)C1", "tautomer_b": "COC1C=CCC(O)=C1", "delta_h_a_to_b_ev": 0.498, "delta_g_a_to_b_ev": 0.498}
{"tautomer_a": "COC1CC=CC(=O)C1", "tautomer_b": "COC1C=C(O)C=CC1", "delta_h_a_to_b_ev": 0.517, "delta_g_a_to_b_ev": 0.547}
{"tautomer_a": "COC1CC=CC(=O)C1", "tautomer_b": "COC1C=CC=C(O)C1", "delta_h_a_to_b_ev": 0.492, "delta_g_a_to_b_ev": 0.521}
{"tautomer_a": "COCC1CC=CC(=O)C1", "tautomer_b": "COCC1C=C(O)C=CC1", "delta_h_a_to_b_ev": 0.547, "delta_g_a_to_b_ev": 0.545}
{"tautomer_a": "COCC1CC=CC(=O)C1", "tautomer_b": "COCC1C=CCC(O)=C1", "delta_h_a_to_b_ev": 0.496, "delta_g_a_to_b_ev": 0.488}
{"tautomer_a": "COCC1CC=CC(=O)C1", "tautomer_b": "COCC1C=CCC(=O)C1", "delta_h_a_to_b_ev": 0.145, "delta_g_a_to_b_ev": 0.133}
{"tautomer_a": "COCC1CC=CC(=O)C1", "tautomer_b": "COCC1C=CC=C(O)C1", "delta_h_a_to_b_ev": 0.461, "delta_g_a_to_b_ev": 0.464}
{"tautomer_a": "CP(C)C1CC=CC(=O)C1", "tautomer_b": "CP(C)C1C=CCC(O)=C1", "delta_h_a_to_b_ev": 0.415, "delta_g_a_to_b_ev": 0.415}
{"tautomer_a": "CP(C)C1CC=CC(=O)C1", "tautomer_b": "CP(C)C1C=CC=C(O)C1", "delta_h_a_to_b_ev": 0.425, "delta_g_a_to_b_ev": 0.444}
{"tautomer_a": "CP(C)C1CC=CC(=O)C1", "tautomer_b": "CP(C)C1C=CCC(=O)C1", "delta_h_a_to_b_ev": 0.102, "delta_g_a_to_b_ev": 0.109}
{"tautomer_a": "CP(C)C1CC=CC(=O)C1", "tautomer_b": "CP(C)C1C=C(O)C=CC1", "delta_h_a_to_b_ev": 0.514, "delta_g_a_to_b_ev": 0.529}
{"tautomer_a": "CS(=O)(=O)C1CC=CC(=O)C1", "tautomer_b": "CS(=O)(=O)C1C=CCC(O)=C1", "delta_h_a_to_b_ev": 0.342, "delta_g_a_to_b_ev": 0.336}
{"tautomer_a": "CS(=O)(=O)C1CC=CC(=O)C1", "tautomer_b": "CS(=O)(=O)C1C=CCC(=O)C1", "delta_h_a_to_b_ev": 0.115, "delta_g_a_to_b_ev": 0.116}
{"tautomer_a": "CS(=O)(=O)C1CC=CC(=O)C1", "tautomer_b": "CS(=O)(=O)C1C=C(O)C=CC1", "delta_h_a_to_b_ev": 0.410, "delta_g_a_to_b_ev": 0.420}
{"tautomer_a": "CS(=O)(=O)C1CC=CC(=O)C1", "tautomer_b": "CS(=O)(=O)C1C=CC=C(O)C1", "delta_h_a_to_b_ev": 0.375, "delta_g_a_to_b_ev": 0.388}